## Enthalpies of isomers, computed (gas phase, 298.15 K, ±0.3 kcal/mol)

### C12H22N5O2PS2

| isomer | enthalpy above the lowest of these (kcal/mol) |
| --- | --- |
| CP(C)[C@@]1(CS(N)(=O)=O)CCCCC[C@H]1/N=N/c1csnn1 | 0.0 |
| CP(C)[C@@]1(CS(N)(=O)=O)CCCCC[C@@H]1/N=N/c1csnn1 | 1.1 |

### C9H9ClO

| isomer | enthalpy above the lowest of these (kcal/mol) |
| --- | --- |
| Cl[C@@H](c1ccccc1)[C@H]1CO1 | 0.0 |
| Cl[C@@H](c1ccccc1)[C@@H]1CO1 | 0.2 |

### C3H6O4Si

| isomer | enthalpy above the lowest of these (kcal/mol) |
| --- | --- |
| O=C(O)CC(=O)O[SiH3] | 0.0 |
| O=C(O)C([SiH3])C(=O)O | 18.5 |
| O=CCO[SiH2]C(=O)O | 21.8 |

### C9H11ClF4N6O2

| isomer | enthalpy above the lowest of these (kcal/mol) |
| --- | --- |
| N[C@@H]1C[C@@](F)(C(=O)Oc2nnn[nH]2)[C@@H](Cl)C[C@@H](C(F)(F)F)N1 | 0.0 |
| N[C@@H]1C[C@@](F)(C(=O)Oc2nnn[nH]2)[C@H](Cl)C[C@H](C(F)(F)F)N1 | 1.3 |
| N[C@@H]1C[C@@](F)(C(=O)Oc2nnn[nH]2)[C@@H](Cl)C[C@H](C(F)(F)F)N1 | 1.9 |
| N[C@@H]1C[C@@](F)(C(=O)Oc2nnn[nH]2)[C@H](Cl)C[C@@H](C(F)(F)F)N1 | 2.5 |

### C22H23N

| isomer | enthalpy above the lowest of these (kcal/mol) |
| --- | --- |
| C#C[C@@]1([C@H](C)c2ccc3c(c2)CCC3)CCCc2cnccc21 | 0.0 |
| C#C[C@@]1([C@@H](C)c2ccc3c(c2)CCC3)CCCc2cnccc21 | 0.5 |

### C5H9NO

| isomer | enthalpy above the lowest of these (kcal/mol) |
| --- | --- |
| CCOCCC#N | 0.0 |
| CC(=C=O)N(C)C | 22.4 |
| C#CC[C@@H](N)OC | 34.2 |
| CN(C)[C@@H]1CC1=O | 37.7 |